Bonds broken and formed, computed (isolated molecules, 298.15 K, bond dissociation enthalpies in kcal/mol, machine-learned potential, ±0.5 kcal/mol)

CCN1CCC(C(N)=O)CC1 + hydrogen chloride, Cl -> chloroethane, CCCl + NC(=O)C1CCNCC1; broken C-N in CCN1CCC(C(N)=O)CC1 80.7, Cl-H in hydrogen chloride, Cl 103.0; formed C-Cl in chloroethane, CCCl 84.7, N-H in NC(=O)C1CCNCC1 95.4; ΔH 183.7 - 180.1 = 3.6 kcal/mol